Enthalpies of isomers (computed, gas phase, 298.15 K)

**C8H14 (±0.18 kcal/mol)**

isomer: enthalpy above the lowest of these (kcal/mol)
- C1CC[C@H]2CC[C@H]2C1: 0.0
- C1CC[C@@H]2CC[C@H]2C1: 4.7

**C14H14N2O (±0.7 kcal/mol)**

- CC(=O)Nc1ccc(Cc2ccccc2)cn1: 0.0
- N[C@@H](NC(=O)c1ccccc1)c1ccccc1: 3.3

**C14H21F2N3 (±0.3 kcal/mol)**

- CN[C@@]12CC[C@@H]1C[C@@H](CCCn1cc(F)c(F)n1)C2: 0.0
- CN[C@@]12CC[C@@H]1C[C@H](CCCn1cc(F)c(F)n1)C2: 1.8
- CN[C@@]12CC[C@H]1C[C@@H](CCCn1cc(F)c(F)n1)C2: 24.0

**C3H9NSi (±0.15 kcal/mol)**

- NC/C=C/[SiH3]: 0.0
- NC/C=C\[SiH3]: 1.0

**C16H15FO (±0.3 kcal/mol)**

- COc1ccc([C@@H]2C[C@H]2c2ccc(F)cc2)cc1: 0.0
- COc1ccc([C@@H]2C[C@@H]2c2ccc(F)cc2)cc1: 0.7

**C6H12ClFN2O (±0.5 kcal/mol)**

- NC[C@@H]1NC[C@@H](F)[C@H]1OCCl: 0.0
- NN[C@@H]1[C@@H](F)CCOC[C@@H]1Cl: 17.3

**C8H12O2 (±0.2 kcal/mol)**

- C=CC/C=C/C(=O)COC: 0.0
- C=CC/C=C\C(=O)COC: 1.7

**C8H12O5 (±0.6 kcal/mol)**

- CCCC(=O)OC(=O)CC(=O)OC: 0.0
- COC(=O)CC(=O)OCCC(C)=O: 6.4
- O=C(CCCO)OC(=O)C[C@@H]1CO1: 36.7